Bond dissociation enthalpies, calculated (gas phase, 298.15 K, from a machine-learned potential, ±2 kJ/mol):

**O=C(O)CC=CC=C[N+](=O)[O-]**

| bond | radicals formed | bond dissociation enthalpy (kJ/mol) |
| --- | --- | --- |
| C-C | O=[C]O + [CH2]C=CC=C[N+](=O)[O-] | 297.2 |
| C-N | [CH]=CC=CCC(=O)O + O=[N+][O-] | 303.9 |
| C-H | O=C(O)[CH]C=CC=C[N+](=O)[O-] + [H] | 325.7 |
| C-C | [CH2]C(=O)O + [CH]=CC=C[N+](=O)[O-] | 411.1 |
| C-H | O=C(O)CC=[C]C=C[N+](=O)[O-] + [H] | 422.2 |
| C-H | O=C(O)CC=C[C]=C[N+](=O)[O-] + [H] | 439.3 |
| C-O | O=[C]CC=CC=C[N+](=O)[O-] + [OH] | 458.2 |
| O-H | [O]C(=O)CC=CC=C[N+](=O)[O-] + [H] | 462.9 |
| C-H | O=C(O)C[C]=CC=C[N+](=O)[O-] + [H] | 465.4 |
| C-H | O=C(O)CC=CC=[C][N+](=O)[O-] + [H] | 490.5 |
| C-C | [CH]=CCC(=O)O + [CH]=C[N+](=O)[O-] | 502.8 |

**C=CCC(=N)O**

| bond | radicals formed | bond dissociation enthalpy (kJ/mol) |
| --- | --- | --- |
| C-C | [CH2]C=C + N=[C]O | 339.0 |
| C-H | C=C[CH]C(=N)O + [H] | 345.4 |
| C-C | [CH]=C + [CH2]C(=N)O | 394.5 |
| N-H | C=CCC(=[N])O + [H] | 417.5 |
| O-H | C=CCC(=N)[O] + [H] | 426.7 |
| C-H | C=[C]CC(=N)O + [H] | 454.0 |
| C-O | C=CC[C]=N + [OH] | 455.6 |
| C-H | [CH]=CCC(=N)O + [H] | 466.4 |

**NN=Cc1ccc(Cl)cc1**

| bond | radicals formed | bond dissociation enthalpy (kJ/mol) |
| --- | --- | --- |
| N-N | [NH2] + [N]=Cc1ccc(Cl)cc1 | 268.4 |
| N-H | [NH]N=Cc1ccc(Cl)cc1 + [H] | 361.0 |
| C-Cl | NN=Cc1cc[c]cc1 + [Cl] | 406.8 |
| C-H | NN=[C]c1ccc(Cl)cc1 + [H] | 426.3 |
| C-C | [CH]=NN + Clc1cc[c]cc1 | 459.9 |
| C-H | NN=Cc1[c]cc(Cl)cc1 + [H] | 473.3 |
| C-H | NN=Cc1c[c]c(Cl)cc1 + [H] | 478.3 |

**N#Cc1ccncc1O**

| bond | radicals formed | bond dissociation enthalpy (kJ/mol) |
| --- | --- | --- |
| O-H | N#Cc1ccncc1[O] + [H] | 381.4 |
| C-H | N#Cc1ccn[c]c1O + [H] | 453.1 |
| C-H | N#Cc1c[c]ncc1O + [H] | 457.3 |
| C-O | N#Cc1[c]cncc1 + [OH] | 477.8 |
| C-H | N#Cc1[c]cncc1O + [H] | 479.2 |
| C-C | [C]#N + Oc1[c]ccnc1 | 556.6 |